Tautomeric equilibria (computed, isolated molecules, 298.15 K, ±3 kJ/mol)

tautomer A: tautomer B; ΔH (A to B) (kJ/mol); ΔG (A to B) (kJ/mol)
Nc1ccc(-c2cc(C3CCC3)no2)cc1: N=C1C=CC(=C2C=C(C3CCC3)NO2)C=C1; 173.1; 174.4
Nc1ccc(-c2cc(C3CCC3)no2)cc1: N=C1C=CC(c2cc(C3CCC3)no2)=CC1; 115.2; 113.4
C=CC(NC=Cc1ccc(Cl)cc1)[N+](=O)[O-]: C=CC(N=CCc1ccc(Cl)cc1)[N+](=O)[O-]; 12.2; 12.3
C=CC(NC=Cc1ccc(Cl)cc1)[N+](=O)[O-]: C=CC(NC=Cc1ccc(Cl)cc1)=[N+]([O-])O; 29.4; 32.1
C=CC(NC=Cc1ccc(Cl)cc1)[N+](=O)[O-]: C=CC(N=CCc1ccc(Cl)cc1)=[N+]([O-])O; 28.9; 31.2